# Geometry, computed (isolated molecules, Å, at the energy minimum)

23
C6H13N2OP
H -1.810 2.501 0.225
N 0.654 1.042 -0.659
H 0.820 -2.819 -1.263
P 0.359 1.668 0.900
H -1.040 3.573 1.400
N 0.470 -1.202 -0.053
H -1.577 -4.296 0.798
H 0.144 -0.857 0.836
H 0.541 -3.216 0.436
C 1.830 2.727 1.139
C -1.237 -2.844 -0.689
C 0.651 -0.291 -1.051
C -0.868 2.965 0.511
H 0.838 1.646 -1.447
H 1.988 3.394 0.291
O 0.826 -0.600 -2.217
C 0.210 -2.590 -0.391
C -1.989 -3.712 -0.015
H -0.528 3.614 -0.297
H 2.710 2.101 1.271
H -1.659 -2.265 -1.502
H 1.695 3.327 2.039
H -3.029 -3.869 -0.261

Structure: C=CCNC(=O)NP(C)C

21
C5H10N2O3S
O 2.215 -2.611 -1.859
H -1.558 1.935 0.327
C 0.865 -0.210 0.780
H -0.658 -0.152 -0.550
H -0.371 1.828 1.633
N 1.519 -1.192 0.002
S 1.406 -1.468 -1.612
O 1.319 0.077 1.867
C -1.051 1.253 1.008
H -4.057 0.184 2.398
H 2.064 -0.205 -3.442
O 0.021 -1.445 -1.960
H -3.778 1.430 1.064
H -1.643 -0.188 2.561
N -0.231 0.347 0.216
H 3.206 -0.033 -2.077
C -2.050 0.526 1.855
C 2.160 -0.067 -2.368
H 1.629 0.826 -2.049
C -3.363 0.721 1.768
H 2.353 -1.556 0.437

Structure: C=CCNC(=O)NS(C)(=O)=O

25
C10H12N2O
C 1.835 -1.010 1.750
H -3.131 1.382 -0.605
C 1.086 0.084 1.314
H -0.355 0.407 -0.726
H 1.369 -1.750 2.387
C -2.378 0.823 -1.158
C 3.751 -0.214 0.522
H 3.729 -2.001 1.712
H -0.464 -0.149 2.668
H -3.202 -1.164 -0.706
H -2.116 1.387 -2.052
H 1.126 1.914 0.192
C 3.007 0.877 0.089
C 3.161 -1.151 1.364
O -2.473 0.504 1.568
C -3.014 -0.954 -2.789
N -0.240 0.228 1.763
H -2.724 -0.323 -3.620
N -1.202 0.750 -0.304
H -3.402 -1.934 -3.023
H 3.460 1.622 -0.550
C 1.686 1.040 0.492
C -2.906 -0.528 -1.532
C -1.382 0.491 1.026
H 4.780 -0.329 0.215

Structure: C=CCNC(=O)Nc1ccccc1

15
C4H8N2O
H 0.932 -0.157 1.491
O -1.195 -1.292 1.421
H 0.197 -0.715 -1.299
C 0.938 0.168 0.453
N 0.237 -0.860 -0.304
H 0.414 3.537 -0.260
H 1.970 0.210 0.109
H -1.113 -2.658 -1.367
C -0.877 -1.439 0.257
N -1.618 -2.201 -0.629
H -0.736 1.579 0.661
H -2.288 -2.788 -0.163
C 0.292 1.513 0.324
C 0.910 2.580 -0.179
H 1.937 2.523 -0.516

Structure: C=CCNC(N)=O